## Calculated bond dissociation enthalpy by substituent (isolated molecules, 298.15 K, from a machine-learned potential, ±2 kJ/mol)

substituent: molecule; product; bond dissociation enthalpy (kJ/mol)
- acetyl: CC(=O)C1CCN(S)C1; CC(=O)C1[CH]N(S)CC1 + [H]; 379.1
- methylsulfonyl: CS(=O)(=O)C1CCN(S)C1; CS(=O)(=O)C1[CH]N(S)CC1 + [H]; 374.5
- isopropyl: CC(C)C1CCN(S)C1; CC(C)C1[CH]N(S)CC1 + [H]; 384.1
- nitro: O=[N+]([O-])C1CCN(S)C1; O=[N+]([O-])C1[CH]N(S)CC1 + [H]; 374.9
- methyl: CC1CCN(S)C1; CC1[CH]N(S)CC1 + [H]; 383.7